Computed electron affinities of radicals (gas phase, 298.15 K, ±0.02 eV):

| radical | anion | electron affinity (eV) |
| --- | --- | --- |
| COC1CC[N]C1C#N | COC1CC[N-]C1C#N | 1.563 |
| COC1CCN[C]1C#N | COC1CCN[C-]1C#N | 1.176 |
| COC1CC[N]C1CO | COC1CC[N-]C1CO | 1.340 |
| COC1CCNC1C[O] | COC1CCNC1C[O-] | 2.146 |
| COC1CCN[N]1 | COC1CCN[N-]1 | 0.573 |
| COC1CC[N]S1 | COC1CC[N-]S1 | 0.803 |
| COC1CCOC([O])C1 | COC1CCOC([O-])C1 | 2.484 |
| COC1CCSC([S])C1 | COC1CCSC([S-])C1 | 2.416 |